## Calculated enthalpies of homolysis of C#Cc1cccc(C=CCC(=O)O)c1 (isolated molecules, 298.15 K, machine-learned potential, ±0.03 eV)

| bond | radicals formed | enthalpy of homolysis (eV) |
| --- | --- | --- |
| C-C | [C]#C + O=C(O)CC=Cc1c[c]ccc1 | 6.057 |
| C-C | C#Cc1c[c]ccc1 + [CH]=CCC(=O)O | 5.074 |
| C-C | [CH]=Cc1cccc(C#C)c1 + [CH2]C(=O)O | 4.202 |
| C-C | C#Cc1cccc(C=C[CH2])c1 + O=[C]O | 3.180 |
| C-O | C#Cc1cccc(C=CC[C]=O)c1 + hydroxyl radical, [OH] | 4.734 |
| C-H | [C]#Cc1cccc(C=CCC(=O)O)c1 + hydrogen atom, [H] | 5.668 |
| C-H | C#Cc1[c]ccc(C=CCC(=O)O)c1 + hydrogen atom, [H] | 4.957 |
| C-H | C#Cc1c[c]cc(C=CCC(=O)O)c1 + hydrogen atom, [H] | 4.895 |
| C-H | C#Cc1cc[c]c(C=CCC(=O)O)c1 + hydrogen atom, [H] | 4.883 |
| C-H | C#Cc1cccc([C]=CCC(=O)O)c1 + hydrogen atom, [H] | 4.543 |
| C-H | C#Cc1cccc(C=[C]CC(=O)O)c1 + hydrogen atom, [H] | 4.774 |
| C-H | C#Cc1cccc(C=C[CH]C(=O)O)c1 + hydrogen atom, [H] | 3.349 |
| O-H | C#Cc1cccc(C=CCC([O])=O)c1 + hydrogen atom, [H] | 4.760 |
| C-H | C#Cc1[c]c(C=CCC(=O)O)ccc1 + hydrogen atom, [H] | 4.930 |